## Vibrations, computed (gas phase, harmonic)

### Nc1ccnc(CO)c1, C6H8N2O

Vibrational wavenumbers, cm⁻¹: 39, 174, 218, 226, 352, 362, 436, 446, 480, 514, 539, 602, 660, 738, 787, 833, 859, 951, 981, 1012, 1042, 1094, 1118, 1137, 1197, 1266, 1279, 1310, 1354, 1364, 1454, 1499, 1515, 1530, 1624, 1655, 1676, 3009, 3037, 3172, 3178, 3197, 3586, 3668, 3696
Zero-point energy: 87.0 kcal/mol
Entropy at 298.15 K (vibrations below 60 cm^-1 counted as 60): 369.1 J/(mol K)
Rotational constants (GHz): 3.865, 1.110, 0.867

### Nc1ccnc(N)c1, C5H7N3

Vibrational wavenumbers, cm⁻¹: 198, 221, 315, 340, 370, 449, 458, 527, 546, 562, 589, 674, 750, 795, 806, 837, 982, 984, 1007, 1075, 1116, 1149, 1243, 1308, 1356, 1377, 1497, 1535, 1627, 1642, 1661, 1676, 3171, 3176, 3200, 3578, 3582, 3690, 3695
Zero-point energy: 76.9 kcal/mol
Entropy at 298.15 K (vibrations below 60 cm^-1 counted as 60): 339.6 J/(mol K)
Rotational constants (GHz): 3.974, 1.853, 1.266

### O=C(O)c1cc(Cc2ccccc2)ccn1, C13H11NO2

Vibrational wavenumbers, cm⁻¹: 5, 19, 53, 88, 151, 155, 205, 238, 280, 340, 394, 409, 424, 466, 506, 527, 566, 628, 634, 681, 710, 724, 749, 751, 786, 801, 828, 860, 871, 909, 926, 939, 957, 989, 997, 1007, 1018, 1019, 1050, 1101, 1121, 1142, 1173, 1192, 1201, 1206, 1229, 1274, 1304, 1310, 1331, 1346, 1367, 1402, 1474, 1482, 1490, 1514, 1534, 1606, 1634, 1652, 1658, 1835, 3043, 3089, 3169, 3173, 3184, 3189, 3198, 3200, 3208, 3210, 3608
Zero-point energy: 133.7 kcal/mol
Entropy at 298.15 K (vibrations below 60 cm^-1 counted as 60): 476.0 J/(mol K)
Rotational constants (GHz): 1.447, 0.238, 0.231

### O=C(O)c1cc(F)ccn1, C6H4FNO2

Vibrational wavenumbers, cm⁻¹: 85, 153, 190, 249, 364, 409, 433, 512, 556, 565, 678, 718, 741, 771, 806, 860, 922, 938, 990, 1019, 1092, 1125, 1222, 1287, 1308, 1320, 1398, 1477, 1516, 1633, 1650, 1839, 3197, 3230, 3236, 3616
Zero-point energy: 60.2 kcal/mol
Entropy at 298.15 K (vibrations below 60 cm^-1 counted as 60): 365.7 J/(mol K)
Rotational constants (GHz): 2.803, 0.955, 0.712

### O=C(O)c1cc(O)ccn1, C6H5NO3

Vibrational wavenumbers, cm⁻¹: 87, 153, 191, 240, 366, 407, 418, 432, 520, 560, 571, 681, 724, 754, 777, 804, 862, 901, 944, 992, 1017, 1102, 1137, 1195, 1233, 1308, 1325, 1368, 1413, 1490, 1522, 1639, 1658, 1835, 3193, 3201, 3224, 3598, 3828
Zero-point energy: 68.1 kcal/mol
Entropy at 298.15 K (vibrations below 60 cm^-1 counted as 60): 369.1 J/(mol K)
Rotational constants (GHz): 2.816, 0.974, 0.724

### O=C(O)c1ccnc([N+](=O)[O-])c1, C6H4N2O4

Vibrational wavenumbers, cm⁻¹: 24, 51, 141, 144, 185, 275, 345, 402, 423, 473, 491, 553, 610, 644, 700, 714, 764, 796, 807, 898, 906, 946, 1008, 1010, 1104, 1114, 1165, 1228, 1281, 1318, 1378, 1402, 1419, 1515, 1607, 1617, 1662, 1812, 3198, 3224, 3260, 3775
Zero-point energy: 66.3 kcal/mol
Entropy at 298.15 K (vibrations below 60 cm^-1 counted as 60): 411.2 J/(mol K)
Rotational constants (GHz): 1.979, 0.607, 0.465